A distorted molecule, calculated positions (pm) and forces (nN, ±0.014). Atoms in the order of the SMILES, hydrogens last

CC#C[C@@H](F)C[S@](C)=O:

Energy above the relaxed shape: 27 zJ

Positions:
C1 261.1 20.5 -305.1
C2 177.9 1.1 -190.2
C3 106.0 -23.9 -94.2
C4 12.7 -48.1 19.7
F5 84.6 -28.4 137.6
C6 -101.6 48.6 14.8
S7 -243.6 -4.5 115.4
C8 -176.6 11.7 278.7
O9 -256.3 -153.0 92.2
H10 362.5 -2.8 -274.5
H11 253.1 125.1 -335.8
H12 234.9 -43.4 -386.7
H13 -21.5 -149.8 19.7
H14 -73.2 146.6 49.5
H15 -144.3 50.0 -85.0
H16 -253.1 -14.7 346.9
H17 -143.0 116.9 294.9
H18 -90.3 -54.2 288.6

Forces:
C1 0.970 1.256 0.273
C2 -3.213 -1.406 3.314
C3 0.726 0.361 -1.337
C4 2.430 1.081 -1.286
F5 -0.195 -0.065 0.257
C6 -1.137 -0.604 0.632
S7 -0.600 -1.959 -0.634
C8 2.459 1.686 -0.375
O9 0.065 1.572 0.106
H10 0.473 0.278 -0.413
H11 0.445 -0.293 -0.266
H12 -0.430 -0.574 -0.696
H13 -0.486 -0.877 0.006
H14 0.327 0.680 -0.268
H15 0.197 0.324 -0.189
H16 -1.189 -0.335 0.961
H17 -0.577 -1.134 -0.112
H18 -0.265 0.012 0.023